A relaxed molecule, calculated positions (Å). Atoms in the order of the SMILES, hydrogens last

C=C/C=C/C=C\C=C/S(C)(=O)=O

Bonds of each atom but hydrogen, with their lengths:
C1: C2 1.340, H13 1.078, H14 1.082
C2: C1 1.340, C3 1.447, H15 1.084
C3: C2 1.447, C4 1.349, H16 1.085
C4: C3 1.349, C5 1.443, H17 1.084
C5: C4 1.443, C6 1.354, H18 1.084
C6: C5 1.354, C7 1.446, H19 1.080
C7: C6 1.446, C8 1.346, H20 1.084
C8: C7 1.346, S9 1.757, H21 1.082
S9: C8 1.757, C10 1.767, O11 1.433, O12 1.434
C10: S9 1.767, H22 1.088, H23 1.088, H24 1.087
O11: S9 1.433
O12: S9 1.434

C1: at (4.554, -0.167, -3.025)
C2: at (3.704, 0.172, -2.046)
C3: at (2.291, -0.138, -2.079)
C4: at (1.429, 0.181, -1.092)
C5: at (0.026, -0.150, -1.159)
C6: at (-0.926, 0.105, -0.231)
C7: at (-0.674, 0.783, 1.021)
C8: at (-1.546, 0.994, 2.024)
S9: at (-3.224, 0.474, 2.052)
C10: at (-3.116, -1.230, 2.507)
O11: at (-3.852, 1.178, 3.130)
O12: at (-3.782, 0.529, 0.732)
H13: at (5.603, 0.077, -2.971)
H14: at (4.207, -0.699, -3.901)
H15: at (4.071, 0.705, -1.176)
H16: at (1.920, -0.661, -2.954)
H17: at (1.811, 0.700, -0.220)
H18: at (-0.287, -0.662, -2.062)
H19: at (-1.943, -0.195, -0.437)
H20: at (0.328, 1.164, 1.184)
H21: at (-1.257, 1.511, 2.929)
H22: at (-2.559, -1.766, 1.742)
H23: at (-4.141, -1.592, 2.558)
H24: at (-2.635, -1.310, 3.478)